# Electron affinities of radicals (calculated, gas phase, 298.15 K, machine-learned potential, ±0.5 kcal/mol)

radical	anion	electron affinity (kcal/mol)
CC(=O)NCCOS([O])(=O)=O	CC(=O)NCCOS(=O)(=O)[O-]	120.0
CCOc1c([N]B(O)O)cc(S)c(NO)c1Sc1cc(F)ncn1	CCOc1c([N-]B(O)O)cc(S)c(NO)c1Sc1cc(F)ncn1	65.4
CCOc1c(NB([O])O)cc(S)c(NO)c1Sc1cc(F)ncn1	CCOc1c(NB([O-])O)cc(S)c(NO)c1Sc1cc(F)ncn1	85.2
CCOc1c(NB(O)O)cc([S])c(NO)c1Sc1cc(F)ncn1	CCOc1c(NB(O)O)cc([S-])c(NO)c1Sc1cc(F)ncn1	72.1
CCOc1c(NB(O)O)cc(S)c([N]O)c1Sc1cc(F)ncn1	CCOc1c(NB(O)O)cc(S)c([N-]O)c1Sc1cc(F)ncn1	54.8
CCOc1c(NB(O)O)cc(S)c(N[O])c1Sc1cc(F)ncn1	CCOc1c(NB(O)O)cc(S)c(N[O-])c1Sc1cc(F)ncn1	42.1
[CH2]C(=O)OCC(=O)C=CCCl	[CH2-]C(=O)OCC(=O)C=CCCl	52.9
CC(=O)O[CH]C(=O)C=CCCl	CC(=O)O[CH-]C(=O)C=CCCl	53.8
CCC1=C[N]C(C(C)(C)C)=N1	CCc1c[n-]c(C(C)(C)C)n1	56.2
[C]#CC(CO)CO	[C-]#CC(CO)CO	83.0
C#CC(C[O])CO	C#CC(C[O-])CO	65.8
CSC1CCN([O])C1	CSC1CCN([O-])C1	19.5